**Electron affinities of radicals, calculated (gas phase, 298.15 K, ±0.6 kcal/mol)**

radical: anion; electron affinity (kcal/mol)
- [CH2]C(=O)Nc1ccnc(Cc2ccccc2)n1: [CH2-]C(=O)Nc1ccnc(Cc2ccccc2)n1; 54.5
- CC(=O)[N]c1ccnc(Cc2ccccc2)n1: CC(=O)[N-]c1ccnc(Cc2ccccc2)n1; 80.2